Computed enthalpies of isomers (isolated molecules, 298.15 K, machine-learned potential, ±1 kJ/mol)

**C5H10O**

isomer: enthalpy above the lowest of these (kJ/mol)
CC/C=C\CO: 7.8
CC/C=C/CO: 0.0

**C10H10ClNO2S**

CS(=O)(=O)/C=C\C=N/c1ccc(Cl)cc1: 23.5
CS(=O)(=O)/C=C/C=N\c1ccc(Cl)cc1: 12.5
CS(=O)(=O)/C=C\C=N\c1ccc(Cl)cc1: 6.4
CS(=O)(=O)/C=C/C=N/c1ccc(Cl)cc1: 0.0

**C11H13FO**

COCc1cccc(/C=C\CF)c1: 6.0
COCc1cccc(/C=C/CF)c1: 0.0

**C8H10O2**

C#C[C@H]1C[C@@H](CC)C(=O)O1: 1.4
C#C[C@H]1C[C@H](CC)C(=O)O1: 0.0

**C12H11F3O3**

Cc1ccc([C@H](O)/C=C\C(=O)OC(F)(F)F)cc1: 6.8
Cc1ccc([C@H](O)/C=C/C(=O)OC(F)(F)F)cc1: 0.0

**C11H14FN**

CN(C)C/C=C\c1ccc(F)cc1: 7.1
CN(C)C/C=C/c1ccc(F)cc1: 0.0